**Conformers, computed (gas phase, atoms numbered as in the SMILES, hydrogens last, machine-learned potential, ±0.004 eV)**

CCO[C@H]1CN[C@H](C(=O)[C@@H](C)CC(C)C)C1:

conformer	shape	energy above the lowest (eV)
1	C1-C2-O3-C4 177°; C2-O3-C4-C5 80°; N6-C7-C8-O9 -122°; C7-C8-C10-C11 126°; C8-C10-C12-C13 -179°	0.000
2	C1-C2-O3-C4 180°; C2-O3-C4-C5 78°; N6-C7-C8-O9 -37°; C7-C8-C10-C11 163°; C8-C10-C12-C13 -78°	0.063
3	C1-C2-O3-C4 -179°; C2-O3-C4-C5 169°; N6-C7-C8-O9 -25°; C7-C8-C10-C11 162°; C8-C10-C12-C13 -38°	0.095
4	C1-C2-O3-C4 180°; C2-O3-C4-C5 166°; N6-C7-C8-O9 -123°; C7-C8-C10-C11 128°; C8-C10-C12-C13 -179°	0.111
5	C1-C2-O3-C4 -69°; C2-O3-C4-C5 96°; N6-C7-C8-O9 -41°; C7-C8-C10-C11 58°; C8-C10-C12-C13 177°	0.126

CCO[C@H]1CN[C@@H](C(=O)[C@H](C)CC(C)C)C1:

conformer	shape	energy above the lowest (eV)
1	C1-C2-O3-C4 170°; C2-O3-C4-C5 78°; N6-C7-C8-O9 177°; C7-C8-C10-C11 -78°; C8-C10-C12-C13 -180°	0.000
2	C1-C2-O3-C4 177°; C2-O3-C4-C5 71°; N6-C7-C8-O9 1°; C7-C8-C10-C11 -178°; C8-C10-C12-C13 74°; hydrogen bond N6-H···O9 2.19 Å	0.036
3	C1-C2-O3-C4 180°; C2-O3-C4-C5 169°; N6-C7-C8-O9 161°; C7-C8-C10-C11 -68°; C8-C10-C12-C13 -86°	0.040
4	C1-C2-O3-C4 -173°; C2-O3-C4-C5 -52°; N6-C7-C8-O9 39°; C7-C8-C10-C11 -74°; C8-C10-C12-C13 -65°	0.078

CCO[C@H]1CN[C@@H](C(=O)[C@@H](C)CC(C)C)C1:

conformer	shape	energy above the lowest (eV)
1	C1-C2-O3-C4 -179°; C2-O3-C4-C5 179°; N6-C7-C8-O9 130°; C7-C8-C10-C11 -42°; C8-C10-C12-C13 45°	0.000
2	C1-C2-O3-C4 -81°; C2-O3-C4-C5 170°; N6-C7-C8-O9 33°; C7-C8-C10-C11 -55°; C8-C10-C12-C13 49°	0.004
3	C1-C2-O3-C4 -175°; C2-O3-C4-C5 175°; N6-C7-C8-O9 -131°; C7-C8-C10-C11 114°; C8-C10-C12-C13 68°	0.009
4	C1-C2-O3-C4 178°; C2-O3-C4-C5 78°; N6-C7-C8-O9 2°; C7-C8-C10-C11 121°; C8-C10-C12-C13 -57°; hydrogen bond N6-H···O9 2.12 Å	0.013
5	C1-C2-O3-C4 178°; C2-O3-C4-C5 172°; N6-C7-C8-O9 136°; C7-C8-C10-C11 169°; C8-C10-C12-C13 92°	0.051

CCO[C@H]1CN[C@H](C(=O)OC)C1:

conformer	shape	energy above the lowest (eV)
1	C1-C2-O3-C4 -180°; C2-O3-C4-C5 167°; N6-C7-C8-O9 -28°; C7-C8-O10-C11 177°	0.000
2	C1-C2-O3-C4 179°; C2-O3-C4-C5 80°; N6-C7-C8-O9 -21°; C7-C8-O10-C11 177°; hydrogen bond N6-H···O9 2.24 Å	0.002
3	C1-C2-O3-C4 175°; C2-O3-C4-C5 71°; N6-C7-C8-O9 -11°; C7-C8-O10-C11 179°; hydrogen bond N6-H···O9 2.20 Å	0.011
4	C1-C2-O3-C4 -176°; C2-O3-C4-C5 174°; N6-C7-C8-O9 -11°; C7-C8-O10-C11 179°; hydrogen bond N6-H···O9 2.20 Å	0.015

CCO[C@H]1CN[C@H](/C=N/C2(Cl)CCCCC2)[C@@H](C)C1:

conformer	shape	energy above the lowest (eV)
1	C1-C2-O3-C4 176°; C2-O3-C4-C5 77°; N6-C7-C8-N9 -106°; C8-N9-C10-Cl11 0°; O3 on C4 equatorial; C8 on C7 equatorial; C18 on C17 equatorial; N9 on C10 equatorial; Cl11 on C10 axial	0.000
2	C1-C2-O3-C4 -75°; C2-O3-C4-C5 120°; N6-C7-C8-N9 121°; C8-N9-C10-Cl11 1°; O3 on C4 equatorial; C8 on C7 equatorial; C18 on C17 equatorial; N9 on C10 equatorial; Cl11 on C10 axial	0.005
3	C1-C2-O3-C4 171°; C2-O3-C4-C5 -76°; N6-C7-C8-N9 118°; C8-N9-C10-Cl11 -1°; O3 on C4 equatorial; C8 on C7 equatorial; C18 on C17 equatorial; N9 on C10 equatorial; Cl11 on C10 axial	0.053
4	C1-C2-O3-C4 -62°; C2-O3-C4-C5 179°; N6-C7-C8-N9 -95°; C8-N9-C10-Cl11 6°; O3 on C4 equatorial; C8 on C7 equatorial; C18 on C17 equatorial; N9 on C10 equatorial; Cl11 on C10 axial	0.058
5	C1-C2-O3-C4 165°; C2-O3-C4-C5 60°; N6-C7-C8-N9 -138°; C8-N9-C10-Cl11 -1°; O3 on C4 axial; C8 on C7 axial; C18 on C17 axial; N9 on C10 equatorial; Cl11 on C10 axial	0.110

CCO[C@H]1CN[C@H](/C=N\C2(Cl)CCCCC2)[C@H](C)C1:

conformer	shape	energy above the lowest (eV)
1	C1-C2-O3-C4 115°; C2-O3-C4-C5 170°; N6-C7-C8-N9 132°; C8-N9-C10-Cl11 -57°; O3 on C4 equatorial; C8 on C7 equatorial; C18 on C17 axial; N9 on C10 axial; Cl11 on C10 equatorial	0.000
2	C1-C2-O3-C4 60°; C2-O3-C4-C5 62°; N6-C7-C8-N9 118°; C8-N9-C10-Cl11 -53°	0.101
3	C1-C2-O3-C4 -110°; C2-O3-C4-C5 70°; N6-C7-C8-N9 75°; C8-N9-C10-Cl11 143°; O3 on C4 equatorial; C8 on C7 equatorial; C18 on C17 axial; N9 on C10 equatorial; Cl11 on C10 axial	0.203
4	C1-C2-O3-C4 -177°; C2-O3-C4-C5 175°; N6-C7-C8-N9 128°; C8-N9-C10-Cl11 53°	0.247
5	C1-C2-O3-C4 -84°; C2-O3-C4-C5 152°; N6-C7-C8-N9 62°; C8-N9-C10-Cl11 32°	0.303